Bond strengths, calculated (gas phase, 298.15 K, from a machine-learned potential, ±0.02 eV)

C#CC1CCC1F

bond: radicals formed, bond dissociation enthalpy (eV)
- C-C: [C]#C + FC1[CH]CC1, 5.501
- C-F: C#CC1[CH]CC1 + [F], 5.090
- C-H: [C]#CC1CCC1F + [H], 5.783
- C-H: C#C[C]1CCC1F + [H], 3.930
- C-H: C#CC1[CH]CC1F + [H], 4.427
- C-H: C#CC1C[CH]C1F + [H], 4.413
- C-H: C#CC1CC[C]1F + [H], 4.395

C#CC1CCC1SC

- C-C: [C]#C + CSC1[CH]CC1, 5.475
- C-S: C#CC1[CH]CC1 + C[S], 3.311
- C-S: C#CC1CCC1[S] + [CH3], 3.205
- C-H: [C]#CC1CCC1SC + [H], 5.776
- C-H: C#C[C]1CCC1SC + [H], 3.849
- C-H: C#CC1[CH]CC1SC + [H], 4.409
- C-H: C#CC1C[CH]C1SC + [H], 4.371
- C-H: C#CC1CC[C]1SC + [H], 4.091
- C-H: C#CC1CCC1S[CH2] + [H], 4.077

C#CCC1CCC1SC

- C-C: [C]#C + [CH2]C1CCC1SC, 5.392
- C-C: C#C[CH2] + CSC1[CH]CC1, 3.466
- C-S: C#CCC1[CH]CC1 + C[S], 3.272
- C-S: C#CCC1CCC1[S] + [CH3], 3.151
- C-H: [C]#CCC1CCC1SC + [H], 5.770
- C-H: C#C[CH]C1CCC1SC + [H], 3.813
- C-H: C#CC[C]1CCC1SC + [H], 4.295
- C-H: C#CCC1[CH]CC1SC + [H], 4.372
- C-H: C#CCC1C[CH]C1SC + [H], 4.366
- C-H: C#CCC1CC[C]1SC + [H], 4.069
- C-H: C#CCC1CCC1S[CH2] + [H], 4.038

C=CC1CCC1CC

- C-C: [CH]=C + CCC1[CH]CC1, 4.440
- C-C: C=CC1[CH]CC1 + [CH2]C, 3.936
- C-C: [CH2]C1CCC1C=C + [CH3], 3.844
- C-H: [CH]=CC1CCC1CC + [H], 4.819
- C-H: C=[C]C1CCC1CC + [H], 4.675
- C-H: C=C[C]1CCC1CC + [H], 3.716
- C-H: C=CC1[CH]CC1CC + [H], 4.364
- C-H: C=CC1C[CH]C1CC + [H], 4.365
- C-H: C=CC1CC[C]1CC + [H], 4.293
- C-H: C=CC1CCC1[CH]C + [H], 4.241
- C-H: [CH2]CC1CCC1C=C + [H], 4.409

C=CC1CCC1SC

- C-C: [CH]=C + CSC1[CH]CC1, 4.410
- C-S: C=CC1[CH]CC1 + C[S], 3.278
- C-S: C=CC1CCC1[S] + [CH3], 3.176
- C-H: [CH]=CC1CCC1SC + [H], 4.825
- C-H: C=[C]C1CCC1SC + [H], 4.682
- C-H: C=C[C]1CCC1SC + [H], 3.653
- C-H: C=CC1[CH]CC1SC + [H], 4.374
- C-H: C=CC1C[CH]C1SC + [H], 4.374
- C-H: C=CC1CC[C]1SC + [H], 4.055
- C-H: [CH2]SC1CCC1C=C + [H], 4.063

C=CCC1CCC1CO

- C-C: [CH]=C + [CH2]C1CCC1CO, 4.315
- C-C: [CH2]C=C + OCC1[CH]CC1, 3.321
- C-C: C=CCC1[CH]CC1 + [CH2]O, 3.823
- C-O: [CH2]C1CCC1CC=C + [OH], 4.043
- C-H: [CH]=CCC1CCC1CO + [H], 4.788
- C-H: C=[C]CC1CCC1CO + [H], 4.639
- C-H: C=C[CH]C1CCC1CO + [H], 3.690
- C-H: C=CC[C]1CCC1CO + [H], 4.274
- C-H: C=CCC1[CH]CC1CO + [H], 4.358
- C-H: C=CCC1C[CH]C1CO + [H], 4.354
- C-H: C=CCC1CC[C]1CO + [H], 4.295
- C-H: C=CCC1CCC1[CH]O + [H], 4.069
- O-H: C=CCC1CCC1C[O] + [H], 4.517

CC(=O)C1CCC1CF

- C-C: [CH3] + O=[C]C1CCC1CF, 3.678
- C-C: C[C]=O + FCC1[CH]CC1, 3.723
- C-C: CC(=O)C1[CH]CC1 + [CH2]F, 4.063
- C-F: [CH2]C1CCC1C(C)=O + [F], 4.870
- C-H: [CH2]C(=O)C1CCC1CF + [H], 4.179
- C-H: CC(=O)[C]1CCC1CF + [H], 3.972
- C-H: CC(=O)C1[CH]CC1CF + [H], 4.358
- C-H: CC(=O)C1C[CH]C1CF + [H], 4.376
- C-H: CC(=O)C1CC[C]1CF + [H], 4.347
- C-H: CC(=O)C1CCC1[CH]F + [H], 4.287